# Calculated conformers (gas phase, atoms numbered as in the SMILES, hydrogens last, ±0.1 kcal/mol)

## O=C(CB(O)O)Cc1ncns1

{"conformer": "1", "shape": "O1-C2-C3-B4 105°; C2-C3-B4-O5 -171°; C3-B4-O5-H15 2°; C3-B4-O6-H16 -3°; O1-C2-C7-C8 -54°; hydrogen bond O6-H···N9 1.88 Å", "delta_e_kcal_per_mol": 0.00}
{"conformer": "2", "shape": "O1-C2-C3-B4 65°; C2-C3-B4-O5 -43°; C3-B4-O5-H15 3°; C3-B4-O6-H16 -7°; O1-C2-C7-C8 -110°; hydrogen bond O5-H···O1 2.16 Å", "delta_e_kcal_per_mol": 0.16}
{"conformer": "3", "shape": "O1-C2-C3-B4 -47°; C2-C3-B4-O5 -152°; C3-B4-O5-H15 3°; C3-B4-O6-H16 -2°; O1-C2-C7-C8 -122°; hydrogen bond O6-H···O1 1.99 Å", "delta_e_kcal_per_mol": 0.53}
{"conformer": "4", "shape": "O1-C2-C3-B4 -60°; C2-C3-B4-O5 -146°; C3-B4-O5-H15 4°; C3-B4-O6-H16 -5°; O1-C2-C7-C8 125°; hydrogen bond O6-H···O1 2.08 Å", "delta_e_kcal_per_mol": 0.73}

19
O=C(CB(O)O)Cc1ncns1 conformer 1, 0.00 kcal/mol
O -1.81 -1.28 -0.04
C -0.89 -0.86 0.61
C 0.26 -1.70 1.05
B 1.64 -1.49 0.25
O 2.66 -2.36 0.49
O 1.91 -0.51 -0.63
C -0.86 0.63 1.01
C -0.99 1.47 -0.22
N -0.10 1.43 -1.18
C -0.50 2.27 -2.18
N -1.62 2.94 -2.05
S -2.27 2.52 -0.59
H 0.48 -1.48 2.10
H -0.03 -2.75 0.97
H 2.44 -3.05 1.11
H 1.21 0.13 -0.86
H 0.07 0.88 1.52
H -1.69 0.80 1.69
H 0.10 2.39 -3.07

19
O=C(CB(O)O)Cc1ncns1 conformer 2, 0.16 kcal/mol
O 1.22 2.20 0.50
C 1.06 1.19 -0.15
C 1.66 -0.12 0.26
B 0.98 -0.60 1.63
O 0.76 0.27 2.64
O 0.63 -1.90 1.85
C 0.17 1.21 -1.39
C -1.07 0.43 -1.12
N -1.12 -0.88 -1.03
C -2.40 -1.24 -0.73
N -3.32 -0.32 -0.58
S -2.60 1.13 -0.82
H 1.57 -0.86 -0.53
H 2.71 0.06 0.49
H 1.01 1.17 2.39
H 0.74 -2.44 1.07
H 0.70 0.75 -2.23
H -0.06 2.25 -1.63
H -2.65 -2.29 -0.61

19
O=C(CB(O)O)Cc1ncns1 conformer 3, 0.53 kcal/mol
O 1.77 0.61 1.45
C 0.88 0.49 0.64
C 0.98 -0.44 -0.53
B 2.37 -0.31 -1.31
O 2.47 -0.60 -2.63
O 3.50 0.05 -0.67
C -0.39 1.33 0.79
C -1.61 0.47 0.90
N -2.27 -0.01 -0.13
C -3.29 -0.79 0.33
N -3.45 -0.94 1.63
S -2.28 -0.07 2.38
H 0.97 -1.46 -0.11
H 0.10 -0.36 -1.17
H 1.63 -0.83 -3.03
H 3.33 0.23 0.26
H -0.50 1.95 -0.10
H -0.27 1.96 1.66
H -3.96 -1.27 -0.36

19
O=C(CB(O)O)Cc1ncns1 conformer 4, 0.73 kcal/mol
O 0.07 -2.18 -1.35
C -0.47 -1.21 -0.87
C -0.38 0.14 -1.51
B 1.15 0.61 -1.62
O 1.51 1.92 -1.51
O 2.13 -0.28 -1.90
C -1.26 -1.33 0.43
C -0.75 -0.36 1.44
N 0.47 0.12 1.43
C 0.62 0.96 2.50
N -0.38 1.16 3.31
S -1.65 0.27 2.76
H -0.73 0.03 -2.54
H -1.01 0.87 -1.01
H 0.78 2.50 -1.30
H 1.79 -1.17 -1.94
H -1.15 -2.35 0.80
H -2.31 -1.15 0.22
H 1.56 1.45 2.66

## O=C(CB(O)O)Nc1c[nH]c(C#C[C@H]2C[C@H](F)CN2)c1

{"conformer": "1", "shape": "O1-C2-C3-B4 -36°; C2-C3-B4-O5 -159°; C3-B4-O5-H23 -178°; C3-B4-O6-H24 -3°; O1-C2-N7-C8 0°; hydrogen bond O6-H···O1 1.86 Å", "delta_e_kcal_per_mol": 0.00}
{"conformer": "2", "shape": "O1-C2-C3-B4 -41°; C2-C3-B4-O5 24°; C3-B4-O5-H23 -2°; C3-B4-O6-H24 2°; O1-C2-N7-C8 1°; hydrogen bond O5-H···O1 1.88 Å", "delta_e_kcal_per_mol": 1.08}
{"conformer": "3", "shape": "O1-C2-C3-B4 41°; C2-C3-B4-O5 -25°; C3-B4-O5-H23 3°; C3-B4-O6-H24 -2°; O1-C2-N7-C8 0°; hydrogen bond O5-H···O1 1.88 Å", "delta_e_kcal_per_mol": 1.34}
{"conformer": "4", "shape": "O1-C2-C3-B4 -95°; C2-C3-B4-O5 166°; C3-B4-O5-H23 179°; C3-B4-O6-H24 3°; O1-C2-N7-C8 -3°", "delta_e_kcal_per_mol": 3.44}
{"conformer": "5", "shape": "O1-C2-C3-B4 -99°; C2-C3-B4-O5 -24°; C3-B4-O5-H23 4°; C3-B4-O6-H24 -4°; O1-C2-N7-C8 -5°", "delta_e_kcal_per_mol": 5.31}

## O=C(CB(O)O)Nc1c[nH]c(C#C[C@H]2C[C@@H](F)CN2)c1

{"conformer": "1", "shape": "O1-C2-C3-B4 -36°; C2-C3-B4-O5 -159°; C3-B4-O5-H23 -178°; C3-B4-O6-H24 -3°; O1-C2-N7-C8 -1°; hydrogen bond O6-H···O1 1.86 Å", "delta_e_kcal_per_mol": 0.00}
{"conformer": "2", "shape": "O1-C2-C3-B4 40°; C2-C3-B4-O5 158°; C3-B4-O5-H23 -3°; C3-B4-O6-H24 2°; O1-C2-N7-C8 1°; hydrogen bond O6-H···O1 1.87 Å", "delta_e_kcal_per_mol": 2.07}
{"conformer": "3", "shape": "O1-C2-C3-B4 -112°; C2-C3-B4-O5 -85°; C3-B4-O5-H23 176°; C3-B4-O6-H24 -1°; O1-C2-N7-C8 1°", "delta_e_kcal_per_mol": 5.59}
{"conformer": "4", "shape": "O1-C2-C3-B4 -132°; C2-C3-B4-O5 -60°; C3-B4-O5-H23 179°; C3-B4-O6-H24 179°; O1-C2-N7-C8 0°; hydrogen bond N7-H···O5 2.14 Å", "delta_e_kcal_per_mol": 6.66}
{"conformer": "5", "shape": "O1-C2-C3-B4 -130°; C2-C3-B4-O5 -59°; C3-B4-O5-H23 179°; C3-B4-O6-H24 179°; O1-C2-N7-C8 1°; hydrogen bond N7-H···O5 2.15 Å", "delta_e_kcal_per_mol": 6.82}

## O=C(CB(O)O)Nc1cccc2nncnc12

{"conformer": "1", "shape": "O1-C2-C3-B4 -38°; C2-C3-B4-O5 -158°; C3-B4-O5-H20 -177°; C3-B4-O6-H21 -2°; O1-C2-N7-C8 0°; hydrogen bond O6-H···O1 1.89 Å", "delta_e_kcal_per_mol": 0.00}
{"conformer": "2", "shape": "O1-C2-C3-B4 -45°; C2-C3-B4-O5 -156°; C3-B4-O5-H20 2°; C3-B4-O6-H21 -2°; O1-C2-N7-C8 0°; hydrogen bond O6-H···O1 1.92 Å", "delta_e_kcal_per_mol": 3.29}
{"conformer": "3", "shape": "O1-C2-C3-B4 -127°; C2-C3-B4-O5 119°; C3-B4-O5-H20 178°; C3-B4-O6-H21 179°; O1-C2-N7-C8 -1°; hydrogen bond N7-H···O6 2.20 Å", "delta_e_kcal_per_mol": 7.52}

## O=C(CB(O)O)Nc1nnn[nH]1

{"conformer": "1", "shape": "O1-C2-C3-B4 -40°; C2-C3-B4-O5 -156°; C3-B4-O5-H15 -177°; C3-B4-O6-H16 -3°; O1-C2-N7-C8 -1°; hydrogen bond O6-H···O1 1.96 Å; hydrogen bond N12-H···O1 2.14 Å", "delta_e_kcal_per_mol": 0.00}
{"conformer": "2", "shape": "O1-C2-C3-B4 -137°; C2-C3-B4-O5 -52°; C3-B4-O5-H15 -180°; C3-B4-O6-H16 -3°; O1-C2-N7-C8 0°; hydrogen bond N7-H···O5 2.06 Å; hydrogen bond N12-H···O1 2.12 Å", "delta_e_kcal_per_mol": 2.58}
{"conformer": "3", "shape": "O1-C2-C3-B4 45°; C2-C3-B4-O5 156°; C3-B4-O5-H15 -2°; C3-B4-O6-H16 2°; O1-C2-N7-C8 0°; hydrogen bond O6-H···O1 1.96 Å; hydrogen bond N12-H···O1 2.14 Å", "delta_e_kcal_per_mol": 3.53}
{"conformer": "4", "shape": "O1-C2-C3-B4 -134°; C2-C3-B4-O5 133°; C3-B4-O5-H15 177°; C3-B4-O6-H16 -179°; O1-C2-N7-C8 1°; hydrogen bond N7-H···O6 2.08 Å; hydrogen bond N12-H···O1 2.12 Å", "delta_e_kcal_per_mol": 4.97}
{"conformer": "5", "shape": "O1-C2-C3-B4 97°; C2-C3-B4-O5 -158°; C3-B4-O5-H15 4°; C3-B4-O6-H16 -3°; O1-C2-N7-C8 4°; hydrogen bond N12-H···O1 2.13 Å", "delta_e_kcal_per_mol": 7.36}

18
O=C(CB(O)O)Nc1nnn[nH]1 conformer 1, 0.00 kcal/mol
O -0.09 -1.19 -0.49
C -0.07 -0.23 0.28
C -1.22 0.13 1.17
B -2.64 -0.05 0.48
O -3.66 0.69 0.98
O -2.84 -0.92 -0.54
N 1.02 0.59 0.34
C 2.17 0.40 -0.40
N 3.23 1.17 -0.32
N 4.11 0.64 -1.21
N 3.62 -0.40 -1.80
N 2.38 -0.57 -1.29
H -1.11 1.12 1.61
H -1.19 -0.59 2.00
H -4.49 0.50 0.54
H -2.02 -1.35 -0.79
H 1.04 1.37 0.98
H 1.76 -1.31 -1.56

18
O=C(CB(O)O)Nc1nnn[nH]1 conformer 2, 2.58 kcal/mol
O 0.57 -0.81 1.74
C -0.06 -0.20 0.90
C -1.56 -0.06 0.93
B -2.33 -0.26 -0.44
O -1.92 0.48 -1.50
O -3.39 -1.09 -0.61
N 0.56 0.45 -0.14
C 1.93 0.46 -0.31
N 2.55 1.04 -1.31
N 3.87 0.80 -1.08
N 4.05 0.12 -0.01
N 2.82 -0.11 0.50
H -1.91 -0.73 1.72
H -1.78 0.96 1.27
H -2.43 0.32 -2.30
H -3.62 -1.60 0.17
H 0.01 0.86 -0.88
H 2.64 -0.63 1.34

18
O=C(CB(O)O)Nc1nnn[nH]1 conformer 3, 3.53 kcal/mol
O 1.24 0.57 0.01
C 0.28 -0.14 0.26
C -0.24 -0.34 1.65
B -0.34 1.02 2.49
O -1.20 1.15 3.54
O 0.46 2.07 2.21
N -0.39 -0.78 -0.74
C -0.05 -0.70 -2.07
N -0.70 -1.32 -3.03
N -0.04 -0.97 -4.17
N 0.94 -0.18 -3.92
N 0.95 0.01 -2.59
H 0.51 -0.96 2.17
H -1.17 -0.90 1.66
H -1.74 0.38 3.69
H 1.03 1.88 1.46
H -1.18 -1.37 -0.53
H 1.62 0.58 -2.10

18
O=C(CB(O)O)Nc1nnn[nH]1 conformer 4, 4.97 kcal/mol
O -0.07 0.38 2.03
C 0.13 0.51 0.84
C 0.05 1.84 0.13
B -0.74 1.89 -1.23
O -1.63 2.90 -1.41
O -0.44 0.94 -2.17
N 0.48 -0.56 0.05
C 0.62 -1.84 0.52
N 0.92 -2.88 -0.22
N 0.96 -3.93 0.66
N 0.71 -3.55 1.86
N 0.49 -2.22 1.80
H -0.35 2.55 0.85
H 1.08 2.14 -0.09
H -2.07 2.93 -2.26
H -0.92 0.98 -3.00
H 0.53 -0.44 -0.95
H 0.26 -1.64 2.59

## O=C(CB(O)OC(F)F)Nc1cnco1

{"conformer": "1", "shape": "O1-C2-C3-B4 33°; C2-C3-B4-O5 -21°; C3-B4-O5-H18 2°; C3-B4-O6-C7 179°; B4-O6-C7-F8 -142°; hydrogen bond O5-H···O1 1.86 Å", "delta_e_kcal_per_mol": 0.00}
{"conformer": "2", "shape": "O1-C2-C3-B4 41°; C2-C3-B4-O5 -24°; C3-B4-O5-H18 2°; C3-B4-O6-C7 -5°; B4-O6-C7-F8 -62°; hydrogen bond O5-H···O1 1.88 Å", "delta_e_kcal_per_mol": 1.70}
{"conformer": "3", "shape": "O1-C2-C3-B4 -78°; C2-C3-B4-O5 -98°; C3-B4-O5-H18 178°; C3-B4-O6-C7 2°; B4-O6-C7-F8 -170°", "delta_e_kcal_per_mol": 4.06}
{"conformer": "4", "shape": "O1-C2-C3-B4 -89°; C2-C3-B4-O5 -171°; C3-B4-O5-H18 -176°; C3-B4-O6-C7 -176°; B4-O6-C7-F8 64°", "delta_e_kcal_per_mol": 6.61}
{"conformer": "5", "shape": "O1-C2-C3-B4 -119°; C2-C3-B4-O5 12°; C3-B4-O5-H18 177°; C3-B4-O6-C7 173°; B4-O6-C7-F8 53°", "delta_e_kcal_per_mol": 8.43}